**Bonds broken and formed (computed, gas phase, 298.15 K, bond dissociation enthalpies in kJ/mol, from a machine-learned potential, ±2 kJ/mol)**

CC(=O)C(Cl)NC(=O)c1ccccc1 + BrBr (bromine) -> CC(=O)C(Cl)NC(=O)c1cccc(Br)c1 + Br (hydrogen bromide); broken C-H in CC(=O)C(Cl)NC(=O)c1ccccc1 472.6, Br-Br in BrBr (bromine) 192.5; formed C-Br in CC(=O)C(Cl)NC(=O)c1cccc(Br)c1 341.8, H-Br in Br (hydrogen bromide) 364.7; ΔH 665.1 - 706.5 = -41.4 kJ/mol

CCCSCCC + O (water) -> CCO (ethanol) + CCCSC; broken C-C in CCCSCCC 337.8, O-H in O (water) 496.4; formed C-O in CCO (ethanol) 392.7, C-H in CCCSC 389.8; ΔH 834.2 - 782.5 = 51.7 kJ/mol